Computed electron affinities of radicals (gas phase, 298.15 K, machine-learned potential, ±0.5 kcal/mol):

radical: anion | electron affinity (kcal/mol)
C=CN1CC[C](C(N)=O)CC1: C=CN1CC[C-](C(N)=O)CC1 | 36.6
C=CN1CCC(C([NH])=O)CC1: C=CN1CCC(C([NH-])=O)CC1 | 70.6